## Reaction enthalpies from bond strengths (calculated, isolated molecules, 298.15 K, bond dissociation enthalpies in kcal/mol, machine-learned potential, ±0.5 kcal/mol)

O=C1CC(Cc2ccccc2)CCN1C1CC1 + N → NCc1ccccc1 + O=C1CCCCN1C1CC1: ΔH 12.9 kcal/mol
  broken: C-C in O=C1CC(Cc2ccccc2)CCN1C1CC1 77.7, N-H in N 107.2
  formed: C-N in NCc1ccccc1 73.0, C-H in O=C1CCCCN1C1CC1 99.0

NC(C(=O)O)C(=O)NCS + Cl → NC(C(=O)O)C(=O)NC(S)Cl + [H][H]: ΔH 18.7 kcal/mol
  broken: C-H in NC(C(=O)O)C(=O)NCS 91.9, Cl-H in Cl 103.0
  formed: C-Cl in NC(C(=O)O)C(=O)NC(S)Cl 72.1, H-H in [H][H] 104.1

N=CC=CC1CC1 + N → NC=CC1CC1 + C=N: ΔH 13.0 kcal/mol
  broken: C-C in N=CC=CC1CC1 103.4, N-H in N 107.2
  formed: C-N in NC=CC1CC1 101.7, C-H in C=N 95.9